**Calculated proton affinities (isolated molecules, 298.15 K, machine-learned potential, ±0.4 kcal/mol)**

CCCC(C)=NC:

ion formed: atom; proton affinity (kcal/mol)
- CCCC(C)=[NH+]C: N; 233.9

CCCC(CC(C)=O)=NC:

- CCCC(CC(C)=O)=[NH+]C: N; 237.2

CCCC(O)=NC:

- CCCC(O)=[NH+]C: N; 229.5

CCCC=NC:

- CCCC=[NH+]C: N; 225.5

CN=C(Br)CC1CC1:

- C[NH+]=C(Br)CC1CC1: N; 216.9

CN=C(C#N)CC1CC1:

- C[NH+]=C(C#N)CC1CC1: N; 211.5
- CN=C(C#[NH+])CC1CC1: N; 189.5